Bond dissociation enthalpies of O=C(OCS)c1cc(Cl)n(C(F)(F)F)c1CCO (computed, isolated molecules, 298.15 K, machine-learned potential, ±3 kJ/mol)

bond,radicals formed,bond dissociation enthalpy (kJ/mol)
C-O,O=[C]c1cc(Cl)n(C(F)(F)F)c1CCO + [O]CS,422.5
C-O,[O]C(=O)c1cc(Cl)n(C(F)(F)F)c1CCO + [CH2]S,353.3
C-S,[CH2]OC(=O)c1cc(Cl)n(C(F)(F)F)c1CCO + [SH] (sulfanyl radical),311.0
C-C,O=[C]OCS + OCCc1[c]cc(Cl)n1C(F)(F)F,489.8
C-Cl,O=C(OCS)c1c[c]n(C(F)(F)F)c1CCO + [Cl] (chlorine atom),406.0
C-N,O=C(OCS)C1=C(CCO)[N]C(Cl)=C1 + F[C](F)F,314.5
C-F,O=C(OCS)c1cc(Cl)n([C](F)F)c1CCO + [F] (fluorine atom),513.3
C-C,O=C(OCS)c1[c]n(C(F)(F)F)c(Cl)c1 + [CH2]CO,473.4
C-C,[CH2]c1c(C(=O)OCS)cc(Cl)n1C(F)(F)F + [CH2]O,306.1
C-O,[CH2]Cc1c(C(=O)OCS)cc(Cl)n1C(F)(F)F + [OH] (hydroxyl radical),406.2
C-H,O=C(O[CH]S)c1cc(Cl)n(C(F)(F)F)c1CCO + [H] (hydrogen atom),408.0
S-H,O=C(OC[S])c1cc(Cl)n(C(F)(F)F)c1CCO + [H] (hydrogen atom),366.9
C-H,O=C(OCS)c1[c]c(Cl)n(C(F)(F)F)c1CCO + [H] (hydrogen atom),510.6
C-H,O=C(OCS)c1cc(Cl)n(C(F)(F)F)c1[CH]CO + [H] (hydrogen atom),381.6
C-H,O=C(OCS)c1cc(Cl)n(C(F)(F)F)c1C[CH]O + [H] (hydrogen atom),392.1
O-H,[O]CCc1c(C(=O)OCS)cc(Cl)n1C(F)(F)F + [H] (hydrogen atom),445.9